# Enthalpies of isomers, calculated (gas phase, 298.15 K)

## C8H11ClO (±0.2 kcal/mol)

| isomer | relative enthalpy (kcal/mol) |
| --- | --- |
| C=C[C@H](Cl)O/C=C/C(=C)C | 0.0 |
| C=C[C@H](Cl)O/C=C\C(=C)C | 1.3 |

## C15H19NOS (±0.3 kcal/mol)

| isomer | relative enthalpy (kcal/mol) |
| --- | --- |
| O=C(Cc1ccccc1)N1CC[C@H]2CSCC[C@H]21 | 0.0 |
| O=C(Cc1ccccc1)N1CC[C@H]2CSCC[C@@H]21 | 2.1 |

## C15H18N2O3S3 (±0.3 kcal/mol)

| isomer | relative enthalpy (kcal/mol) |
| --- | --- |
| CS(=O)(=O)[C@H]1CCOC[C@@H]1SCc1cncc2nc(S)ccc12 | 0.0 |
| CS(=O)(=O)[C@H]1CCOC[C@H]1SCc1cncc2nc(S)ccc12 | 3.5 |

## C9H15F (±0.2 kcal/mol)

| isomer | relative enthalpy (kcal/mol) |
| --- | --- |
| FC[C@H]1C[C@@H]2CCC[C@H]1C2 | 0.0 |
| FC[C@H]1C[C@H]2CCC[C@@H]1C2 | 1.8 |

## C7H15NO4S2 (±0.2 kcal/mol)

| isomer | relative enthalpy (kcal/mol) |
| --- | --- |
| CS(=O)(=O)[C@H]1CCC[C@@H](S(C)(=O)=O)N1 | 0.0 |
| CS(=O)(=O)[C@H]1CCC[C@H](S(C)(=O)=O)N1 | 0.1 |

## C12H13F3OS (±0.7 kcal/mol)

| isomer | relative enthalpy (kcal/mol) |
| --- | --- |
| CS[C@H](CC=O)Cc1ccc(C(F)(F)F)cc1 | 0.0 |
| C[S@](=O)[C@@H]1CC[C@H]1c1ccc(C(F)(F)F)cc1 | 23.5 |
| C=C[C@@H](C[C@@H](C=C)OC(F)(F)F)c1cccs1 | 27.4 |